## Computed enthalpies of isomers (gas phase, 298.15 K)

### C12H16N2O (±0.03 eV)

| isomer | enthalpy above the lowest of these (eV) |
| --- | --- |
| CC(=O)N1CCN(c2ccccc2)CC1 | 0.000 |
| c1ccc(/N=N/[C@@H]2CCCCCO2)cc1 | 1.646 |
| C=C[C@@H](N/C=C\N)c1ccc(OC)cc1 | 1.806 |

### C15H28O2S (±0.03 eV)

| isomer | enthalpy above the lowest of these (eV) |
| --- | --- |
| CCC(C)(C)[C@@]12CCCC[C@@H]1[C@@H](S(C)(=O)=O)CC2 | 0.000 |
| CC(C)(C)[C@@H]1[C@H]2O[C@@H](C(C)(C)C)C[C@@H](OCS)[C@H]21 | 1.214 |

### C12H18N2O (±0.011 eV)

| isomer | enthalpy above the lowest of these (eV) |
| --- | --- |
| C#C[C@@H]1CC[C@@H]2[C@@H](CCCN2C(N)=O)C1 | 0.000 |
| C#C[C@@H]1CC[C@H]2[C@@H](CCCN2C(N)=O)C1 | 0.093 |
| C#C[C@@H]1CC[C@@H]2[C@H](CCCN2C(N)=O)C1 | 0.096 |
| C#C[C@@H]1CC[C@H]2[C@H](CCCN2C(N)=O)C1 | 0.217 |

### C12H19NO2 (±0.011 eV)

| isomer | enthalpy above the lowest of these (eV) |
| --- | --- |
| CCO[C@@H](C)[C@H]1CCOc2[nH]cc(C)c21 | 0.000 |
| CCO[C@@H](C)[C@@H]1CCOc2[nH]cc(C)c21 | 0.015 |